## Conformers (computed, isolated molecules, atoms numbered as in the SMILES, hydrogens last, ±0.004 eV)

### OCN1CCC(C(F)(F)F)CC1

conformer: shape | ΔE (eV)
1: H13-O1-C2-N3 78°; O1-C2-N3-C4 61°; C5-C6-C7-F8 -59°; C2 on N3 equatorial; C7 on C6 equatorial | 0.000
2: H13-O1-C2-N3 49°; O1-C2-N3-C4 72°; C5-C6-C7-F8 -178°; C2 on N3 axial; C7 on C6 equatorial | 0.100
3: H13-O1-C2-N3 -83°; O1-C2-N3-C4 -65°; C5-C6-C7-F8 62°; C2 on N3 axial; C7 on C6 equatorial | 0.120
4: H13-O1-C2-N3 -153°; O1-C2-N3-C4 70°; C5-C6-C7-F8 -62°; C2 on N3 equatorial; C7 on C6 equatorial | 0.130
5: H13-O1-C2-N3 77°; O1-C2-N3-C4 63°; C5-C6-C7-F8 -58° | 0.241

### OCN1CCC(C2CC2)CC1

1: H12-O1-C2-N3 74°; O1-C2-N3-C4 61°; C5-C6-C7-C8 -154°; C2 on N3 equatorial; C7 on C6 equatorial | 0.000
2: H12-O1-C2-N3 -178°; O1-C2-N3-C4 -64°; C5-C6-C7-C8 153°; C2 on N3 equatorial; C7 on C6 equatorial | 0.041
3: H12-O1-C2-N3 75°; O1-C2-N3-C4 -67°; C5-C6-C7-C8 -78°; C2 on N3 equatorial; C7 on C6 equatorial | 0.069
4: H12-O1-C2-N3 -180°; O1-C2-N3-C4 64°; C5-C6-C7-C8 -26°; C2 on N3 equatorial; C7 on C6 equatorial | 0.111
5: H12-O1-C2-N3 -147°; O1-C2-N3-C4 69°; C5-C6-C7-C8 154°; C2 on N3 equatorial; C7 on C6 equatorial | 0.134

### OCN1CCC(Cl)CC1

1: H10-O1-C2-N3 78°; O1-C2-N3-C4 61°; C2 on N3 equatorial; Cl7 on C6 equatorial | 0.000
2: H10-O1-C2-N3 -54°; O1-C2-N3-C4 -69°; C2 on N3 equatorial; Cl7 on C6 axial | 0.007
3: H10-O1-C2-N3 154°; O1-C2-N3-C4 -68°; C2 on N3 equatorial; Cl7 on C6 equatorial | 0.130
4: H10-O1-C2-N3 150°; O1-C2-N3-C4 -69°; C2 on N3 equatorial; Cl7 on C6 axial | 0.131
5: H10-O1-C2-N3 -77°; O1-C2-N3-C4 67° | 0.271

### OCN1CCC(O)CC1

1: H10-O1-C2-N3 -76°; O1-C2-N3-C4 67°; C5-C6-O7-H18 178°; C2 on N3 equatorial; O7 on C6 equatorial | 0.000
2: H10-O1-C2-N3 -53°; O1-C2-N3-C4 167°; C5-C6-O7-H18 -63°; C2 on N3 equatorial; O7 on C6 equatorial | 0.003
3: H10-O1-C2-N3 -53°; O1-C2-N3-C4 -70°; C5-C6-O7-H18 58°; C2 on N3 equatorial; O7 on C6 axial | 0.006
4: H10-O1-C2-N3 78°; O1-C2-N3-C4 -66°; C5-C6-O7-H18 70°; C2 on N3 equatorial; O7 on C6 axial | 0.036
5: H10-O1-C2-N3 176°; O1-C2-N3-C4 63°; C5-C6-O7-H18 56°; C2 on N3 equatorial; O7 on C6 axial | 0.062

### OCN1CCC(c2ccccc2)CC1

1: H15-O1-C2-N3 -75°; O1-C2-N3-C4 67°; C5-C6-C7-C8 62°; C2 on N3 equatorial; C7 on C6 equatorial | 0.000
2: H15-O1-C2-N3 179°; O1-C2-N3-C4 64°; C5-C6-C7-C8 62°; C2 on N3 equatorial; C7 on C6 equatorial | 0.039
3: H15-O1-C2-N3 52°; O1-C2-N3-C4 71°; C5-C6-C7-C8 124°; C2 on N3 equatorial; C7 on C6 axial | 0.123
4: H15-O1-C2-N3 74°; O1-C2-N3-C4 -67°; C5-C6-C7-C8 -1°; C2 on N3 equatorial; C7 on C6 axial | 0.131
5: H15-O1-C2-N3 152°; O1-C2-N3-C4 -69°; C5-C6-C7-C8 62°; C2 on N3 equatorial; C7 on C6 equatorial | 0.131

### OCN1CCCCC1

1: H9-O1-C2-N3 75°; O1-C2-N3-C4 61°; C2 on N3 equatorial | 0.000
2: H9-O1-C2-N3 -180°; O1-C2-N3-C4 -64°; C2 on N3 equatorial | 0.041
3: H9-O1-C2-N3 -47°; O1-C2-N3-C4 -73°; C2 on N3 axial | 0.106
4: H9-O1-C2-N3 150°; O1-C2-N3-C4 166°; C2 on N3 equatorial | 0.134
5: H9-O1-C2-N3 -73°; O1-C2-N3-C4 66° | 0.263